Acidities of CN(C)CCCCC(=O)N=[N+]=[N-], computed (gas phase, 298.15 K, ±2 kJ/mol)

| ion formed | atom | deprotonation enthalpy (kJ/mol) |
| --- | --- | --- |
| CN(C)CCC[CH-]C(=O)N=[N+]=[N-] | C | 1496.2 |